Heats of reaction, calculated (isolated molecules, 298.15 K, ±2 kJ/mol)

reaction: heat of reaction (kJ/mol); Gibbs energy of reaction (kJ/mol); log10 K
- CP(C)C1C=CC=C1 + ClCl -> CP(C)C1(Cl)C=CC=C1 + Cl: -116; -112; 19.7
- CP(C)C1C=CC=C1 + O -> CP(C)C1C=CCC1O: -21; 27; -4.6
- CP(C)C1C=CC=C1 + C=C -> CP(C)C1C2C=CC1CC2: -97; -39; 6.8
- CP(C)C1C=CC=C1 + ClCl -> CP(CCl)C1C=CC=C1 + Cl: -115; -112; 19.7
- COCSCCl + O -> COCSCO + Cl: 12; 17; -2.9
- COCSCCl + OO -> COCS(=O)CCl + O: -197; -191; 33.5
- COCSCCl + ClCl -> COCSC(Cl)Cl + Cl: -101; -98; 17.2
- COCSCCl + ClCl -> COC(Cl)SCCl + Cl: -123; -120; 21.1